Distorted molecules: calculated positions (Å), displacements from the relaxed shape (Å), forces (kJ/mol/Å, ±0.9) and work on the way back, half of force times distance (kJ/mol); atoms in the order of the SMILES, hydrogens last

OB(O)C1=CCC[C@@H]1O:

atom x y z dx dy dz Fx Fy Fz work
O1 1.782 -2.134 -0.479 -0.005 0.016 0.014 142.6 0.0 109.5 -0.4
B2 1.679 -1.085 0.387 -0.014 0.016 0.013 51.5 -52.4 -6.6 0.8
O3 2.613 -0.963 1.369 -0.003 0.005 0.005 36.4 -16.0 20.2 0.0
C4 0.525 -0.079 0.223 -0.003 -0.006 -0.017 -64.6 120.0 155.8 1.6
C5 -0.052 0.689 1.207 -0.020 0.022 0.000 131.9 -92.8 -40.2 2.3
C6 -1.255 1.458 0.749 -0.012 0.024 -0.002 -25.4 -168.6 -17.1 1.9
C7 -1.247 1.153 -0.780 0.032 -0.025 -0.012 -14.5 114.8 50.3 2.0
C8 -0.240 0.034 -1.057 0.022 -0.022 -0.016 -119.4 43.5 166.4 3.1
O9 -0.823 -1.204 -1.397 0.030 0.005 -0.004 -36.4 -64.9 -14.6 0.7
H10 1.066 -2.163 -1.071 0.040 0.011 0.014 -141.6 -9.5 -117.2 3.7
H11 3.282 -1.667 1.358 0.031 0.021 0.010 -53.2 38.0 -10.7 0.5
H12 0.353 0.684 2.235 0.030 -0.011 0.007 -41.0 12.2 -58.9 0.9
H13 -1.220 2.494 0.990 -0.060 -0.002 0.006 10.0 78.7 7.4 0.4
H14 -2.147 1.037 1.264 -0.009 -0.038 0.000 36.6 31.9 -33.2 0.8
H15 -2.230 0.929 -1.123 0.033 0.034 0.012 -70.8 -50.7 -33.4 2.2
H16 -0.996 2.074 -1.311 -0.018 -0.002 -0.007 31.1 -13.1 -0.2 0.3
H17 0.353 0.289 -1.863 -0.013 0.004 0.038 127.2 36.4 -167.7 3.9
H18 -1.341 -1.482 -0.635 0.039 0.013 0.007 -0.4 -7.3 -9.7 0.1

Sum of the work: 24.7 kJ/mol. Energy above the relaxed shape: 24.4 kJ/mol

CC(=O)CCC(=O)O/N=C\c1ccc(Cl)cc1:

atom x y z dx dy dz Fx Fy Fz work
C1 -1.509 -4.299 2.717 -0.016 0.036 -0.008 99.1 -52.5 44.9 1.9
C2 -1.839 -2.875 2.397 -0.047 0.026 0.006 86.7 104.5 -5.6 0.7
O3 -1.577 -1.923 3.139 -0.032 0.069 -0.011 -63.7 -156.1 -107.1 3.8
C4 -2.449 -2.656 0.975 -0.012 -0.016 -0.067 144.6 31.7 150.8 6.2
C5 -2.101 -1.259 0.509 -0.040 0.017 0.012 84.7 -132.0 -246.8 4.3
C6 -0.601 -1.267 0.152 -0.010 -0.015 -0.027 58.8 34.4 33.2 1.0
O7 0.166 -2.176 0.328 0.014 0.008 0.027 -64.7 -28.1 -4.8 0.6
O8 -0.004 -0.138 -0.365 0.040 -0.050 -0.073 -186.0 109.6 39.2 7.9
N9 -0.991 0.971 -0.372 -0.012 0.017 0.062 172.4 23.3 -124.8 4.7
C10 -0.441 2.049 -0.883 -0.012 0.017 -0.025 269.5 -518.9 167.4 8.1
C11 0.962 2.368 -1.204 0.017 -0.024 0.014 -116.8 79.4 -125.8 2.8
C12 1.035 3.655 -1.823 -0.078 -0.035 -0.102 704.4 -123.6 113.4 31.1
C13 2.411 4.221 -2.078 0.054 0.057 0.026 -386.4 -530.3 44.4 25.0
C14 3.449 3.261 -2.051 -0.009 -0.067 -0.075 50.6 524.5 -30.9 16.6
Cl15 5.032 3.942 -2.424 0.014 0.041 0.025 -12.9 -43.9 -13.6 1.2
C16 3.356 2.105 -1.435 0.031 0.065 0.040 -138.4 -419.5 104.6 13.7
C17 2.094 1.557 -1.058 0.020 -0.014 0.040 75.7 173.6 -78.6 2.0
H18 -1.187 -4.501 3.744 0.005 -0.076 -0.020 -2.6 50.3 -15.2 1.8
H19 -2.308 -4.972 2.523 0.051 -0.007 0.000 -108.6 -32.4 -24.1 2.7
H20 -0.722 -4.688 2.048 -0.038 -0.016 -0.028 -8.1 57.5 12.2 0.5
H21 -2.145 -3.459 0.299 0.022 -0.027 -0.046 -10.3 25.2 11.7 0.7
H22 -3.480 -2.679 1.167 0.039 0.014 -0.024 -161.6 -30.1 -7.6 3.3
H23 -2.284 -0.543 1.252 -0.013 -0.050 0.029 -25.0 95.0 88.5 0.9
H24 -2.688 -1.017 -0.410 -0.067 0.007 -0.007 50.3 7.7 71.1 1.9
H25 -1.130 2.746 -0.930 0.032 -0.077 0.040 -292.3 357.5 -37.7 19.2
H26 0.283 4.313 -1.817 0.032 -0.024 -0.001 -288.8 197.5 -19.5 7.0
H27 2.463 5.148 -2.483 -0.013 -0.016 0.011 57.8 250.3 -98.1 2.9
H28 4.209 1.456 -1.350 0.014 0.047 0.033 23.4 1.3 6.2 -0.3
H29 2.044 0.547 -0.756 0.062 -0.024 -0.042 -11.7 -55.8 52.8 0.8

Sum of the work: 172.9 kJ/mol. Energy above the relaxed shape: 173.2 kJ/mol

FC(F)(F)CCCCc1ccccc1:

atom x y z dx dy dz Fx Fy Fz work
F1 0.903 2.102 -4.269 -0.059 0.049 0.118 200.3 214.0 -943.6 56.3
C2 1.238 1.683 -3.217 0.117 -0.129 -0.138 -464.2 50.8 1297.9 120.0
F3 2.070 0.688 -2.831 0.061 -0.126 0.137 -15.6 128.7 -257.9 26.3
F4 1.578 2.835 -2.290 -0.113 -0.068 0.257 155.4 -112.8 -259.0 38.2
C5 -0.249 1.523 -2.544 -0.064 0.041 -0.126 378.9 -444.7 -115.9 13.9
C6 0.025 1.399 -1.181 0.069 0.185 -0.255 -295.9 -733.4 494.4 141.1
C7 -1.516 0.832 -0.292 -0.124 -0.086 -0.008 251.6 743.4 96.4 48.0
C8 -1.310 0.740 1.280 -0.021 0.094 0.062 -318.3 -131.5 -14.5 3.3
C9 -0.538 -0.514 1.577 -0.065 0.066 0.047 -427.2 -42.1 -255.6 -6.5
C10 0.659 -0.409 1.982 -0.174 0.068 -0.025 1027.6 128.4 447.5 90.6
C11 1.445 -1.589 2.251 -0.150 0.026 -0.003 569.1 661.9 185.9 34.4
C12 1.032 -2.748 2.000 -0.026 0.128 -0.025 258.0 -1111.4 195.1 76.9
C13 -0.216 -3.091 1.726 0.029 -0.099 0.175 -500.3 456.5 -429.0 67.4
C14 -0.938 -1.842 1.256 0.063 0.010 -0.051 -88.8 -193.1 220.3 9.4
H15 -0.965 2.234 -2.713 -0.109 -0.087 -0.110 -117.1 190.1 -137.2 -5.7
H16 -0.514 0.481 -2.884 0.078 -0.130 0.048 -54.6 106.5 -0.2 9.1
H17 0.290 1.922 -0.404 -0.117 -0.160 0.038 113.1 515.2 256.3 43.0
H18 0.757 0.585 -0.812 0.124 0.212 -0.044 -103.4 17.1 -160.2 1.1
H19 -1.679 -0.100 -0.601 0.168 -0.153 0.174 -148.4 -327.2 -166.5 1.9
H20 -2.257 1.792 -0.527 -0.192 0.028 -0.078 138.4 -296.2 30.2 18.6
H21 -2.487 0.376 1.608 -0.193 -0.150 -0.019 288.5 172.3 -23.8 40.5
H22 -0.837 1.613 1.885 0.008 0.100 0.174 -125.0 -126.6 -129.2 18.1
H23 1.414 0.542 2.352 0.159 0.039 0.164 -296.6 -191.6 -133.4 38.3
H24 2.607 -1.560 2.670 0.002 -0.046 0.045 -313.9 57.3 -112.9 4.2
H25 1.770 -3.924 2.375 0.122 -0.163 0.158 -165.5 364.2 -115.0 48.9
H26 -0.716 -3.945 1.309 -0.044 0.025 -0.067 49.7 -76.8 63.9 4.2
H27 -1.987 -1.949 0.994 0.030 0.001 0.052 4.3 -19.1 -34.1 0.8

Sum of the work: 942.1 kJ/mol. Energy above the relaxed shape: 1051.0 kJ/mol

C[S@@](=O)C/N=C/B(O)O:

atom x y z dx dy dz Fx Fy Fz work
C1 2.343 0.915 -0.364 0.002 0.009 -0.040 -82.1 -112.1 -49.8 -0.4
S2 1.725 -0.372 -1.430 -0.023 -0.014 0.023 26.8 -67.8 -63.2 0.6
O3 1.599 -1.653 -0.698 0.015 -0.059 -0.043 11.2 37.6 35.5 1.8
C4 0.035 0.300 -1.552 -0.023 -0.018 0.144 540.5 153.2 -1127.6 88.8
N5 -0.612 0.454 -0.532 -0.007 0.030 -0.102 -610.1 -32.1 1089.0 53.9
C6 -1.182 -0.621 0.030 -0.023 0.025 0.015 252.8 46.0 -530.7 6.3
B7 -1.777 -0.524 1.323 0.018 0.033 -0.134 -426.3 -296.5 777.8 60.8
O8 -1.827 0.545 2.109 -0.111 -0.070 -0.027 230.8 392.2 -219.3 23.6
O9 -2.435 -1.636 2.124 -0.020 0.005 0.143 418.7 -32.2 -995.8 75.5
H10 2.388 1.800 -0.924 0.042 -0.070 -0.092 -4.0 123.2 -55.1 1.9
H11 3.260 0.636 0.016 -0.095 0.016 0.071 210.5 -61.5 37.1 9.2
H12 1.696 0.917 0.449 -0.006 -0.008 -0.105 -125.0 57.6 139.8 7.2
H13 -0.396 -0.283 -2.324 0.013 0.116 0.051 -49.6 -167.9 -69.9 11.8
H14 0.231 1.231 -2.274 0.066 -0.055 -0.093 -8.4 -86.0 182.8 6.4
H15 -1.157 -1.549 -0.565 0.028 0.008 0.023 -1.5 21.7 27.1 -0.4
H16 -1.306 1.261 1.543 -0.051 0.001 -0.045 -153.9 -152.3 185.2 0.3
H17 -2.750 -1.524 2.915 0.010 -0.053 0.055 -230.5 177.1 637.4 -11.7

Sum of the work: 335.5 kJ/mol. Energy above the relaxed shape: 315.7 kJ/mol